Enthalpies of isomers, computed (gas phase, 298.15 K):

C8H10O4 (±0.9 kJ/mol)

isomer	ΔH relative to the lowest isomer listed (kJ/mol)
C=C(/C=C\CC(=O)O)C(=O)OC	6
C=C(/C=C/CC(=O)O)C(=O)OC	0

C7H11F5N2O (±1 kJ/mol)

isomer	ΔH relative to the lowest isomer listed (kJ/mol)
C[C@H]1OCN[C@H](C(F)(F)F)[C@H]1NC(F)F	7
C[C@H]1OCN[C@H](C(F)(F)F)[C@@H]1NC(F)F	4
C[C@H]1OCN[C@@H](C(F)(F)F)[C@H]1NC(F)F	2
C[C@H]1OCN[C@@H](C(F)(F)F)[C@@H]1NC(F)F	0

C15H27N5O4 (±1.4 kJ/mol)

isomer	ΔH relative to the lowest isomer listed (kJ/mol)
NN[C@H]1COC[C@H](NC(=O)N[C@@]23CCC[C@H]2CCC[C@H]3[N+](=O)[O-])C1	20
NN[C@H]1COC[C@H](NC(=O)N[C@]23CCC[C@@H]2CCC[C@@H]3[N+](=O)[O-])C1	8
NN[C@H]1COC[C@H](NC(=O)N[C@]23CCC[C@H]2CCC[C@H]3[N+](=O)[O-])C1	2
NN[C@H]1COC[C@H](NC(=O)N[C@@]23CCC[C@@H]2CCC[C@H]3[N+](=O)[O-])C1	0

C10H9F3 (±2 kJ/mol)

isomer	ΔH relative to the lowest isomer listed (kJ/mol)
CC#C[C@@H]1C=C[C@@H](C(F)(F)F)C=C1	198
C/C(=C/c1ccc(F)cc1)C(F)F	49
FC(F)(F)c1ccc(C2CC2)cc1	38
C/C(=C\C(F)(F)F)c1ccccc1	4
C/C(=C\c1ccccc1)C(F)(F)F	4
C=C(C)c1ccc(C(F)(F)F)cc1	0

C16H25NO2S (±1.3 kJ/mol)

isomer	ΔH relative to the lowest isomer listed (kJ/mol)
CS[C@](C)(O)CO[C@@H]1CCCN(Cc2ccccc2)C1	7
CS[C@](C)(O)CO[C@H]1CCCN(Cc2ccccc2)C1	0

C13H13N (±1 kJ/mol)

isomer	ΔH relative to the lowest isomer listed (kJ/mol)
CC#C/C(=C/c1ccncc1)C1CC1	14
CC#C/C(=C\c1ccncc1)C1CC1	0